# Geometry and vibrations of C(#C[C@@]12CCS[C@@H]1Cc1ccccc12)n1cnc2c1CCS2, C18H16N2S2 (calculated, isolated molecules, Å, at the energy minimum)

38
C(#C[C@@]12CCS[C@@H]1Cc1ccccc12)n1cnc2c1CCS2 C18H16N2S2
C -0.13 0.22 1.78
C -0.02 0.88 0.78
C 0.12 1.66 -0.45
C -0.90 2.81 -0.52
C -0.47 3.69 -1.68
S 1.34 3.83 -1.52
C 1.55 2.28 -0.59
C 2.37 1.24 -1.36
C 1.33 0.52 -2.17
C 1.50 -0.31 -3.28
C 0.38 -0.91 -3.85
C -0.89 -0.70 -3.32
C -1.05 0.13 -2.21
C 0.06 0.73 -1.65
N -0.26 -0.56 2.88
C -0.22 -0.15 4.20
N -0.40 -1.14 5.04
C -0.57 -2.23 4.23
C -0.50 -1.92 2.92
C -0.50 -3.03 1.94
C -1.14 -4.18 2.76
S -0.74 -3.95 4.54
H -0.87 3.37 0.41
H -1.91 2.42 -0.66
H -0.90 4.69 -1.63
H -0.72 3.24 -2.64
H 1.97 2.51 0.38
H 2.86 0.55 -0.67
H 3.15 1.71 -1.97
H 2.49 -0.47 -3.70
H 0.50 -1.54 -4.72
H -1.74 -1.17 -3.77
H -2.04 0.29 -1.79
H -0.08 0.89 4.45
H -1.08 -2.84 1.04
H 0.52 -3.28 1.64
H -0.79 -5.16 2.46
H -2.22 -4.14 2.67

Frequencies (harmonic, cm-1): 8, 20, 31, 61, 72, 84, 115, 150, 155, 212, 216, 234, 245, 284, 311, 327, 358, 403, 420, 438, 460, 475, 489, 499, 525, 571, 587, 598, 610, 651, 671, 686, 688, 704, 713, 728, 737, 762, 782, 806, 840, 865, 870, 881, 925, 956, 963, 987, 991, 1000, 1001, 1016, 1022, 1033, 1045, 1077, 1102, 1137, 1155, 1157, 1170, 1174, 1176, 1197, 1202, 1216, 1238, 1242, 1252, 1286, 1291, 1295, 1305, 1310, 1317, 1327, 1351, 1357, 1389, 1457, 1478, 1479, 1483, 1494, 1496, 1496, 1515, 1516, 1602, 1634, 1654, 2334, 3025, 3030, 3053, 3069, 3072, 3095, 3104, 3105, 3106, 3132, 3144, 3174, 3181, 3192, 3205, 3266
Zero-point energy: 8.158 eV
Entropy at 298.15 K (vibrations below 60 cm^-1 counted as 60): 583.1 J/(mol K)
Rotational constants (GHz): 0.458, 0.127, 0.109